# Bonds broken and formed, computed (isolated molecules, 298.15 K, bond dissociation enthalpies in kcal/mol, ±0.5 kcal/mol)

O=CCCOC(F)(F)F + OO -> O=CO + OCCOC(F)(F)F; broken C-C in O=CCCOC(F)(F)F 83.9, O-O in OO 50.1; formed C-O in O=CO 109.2, C-O in OCCOC(F)(F)F 95.7; ΔH 134.0 - 204.9 = -70.9 kcal/mol